Conformers (computed, isolated molecules, atoms numbered as in the SMILES, hydrogens last, from a machine-learned potential, ±0.1 kcal/mol)

**C#CC[C@@H]1CC[C@@H](C=C)C1=O**

conformer	shape	ΔE (kcal/mol)
1	C2-C3-C4-C5 56°; C6-C7-C8-C9 -11°	0.00
2	C2-C3-C4-C5 -64°; C6-C7-C8-C9 -12°	0.07
3	C2-C3-C4-C5 55°; C6-C7-C8-C9 -122°	0.61
4	C2-C3-C4-C5 -64°; C6-C7-C8-C9 -124°	0.68
5	C2-C3-C4-C5 55°; C6-C7-C8-C9 120°	1.56

**CP(C)[C@@H]1C(=O)N[C@@H]1[SiH3]**

conformer	shape	ΔE (kcal/mol)
1	C1-P2-C4-C5 -80°	0.00
2	C1-P2-C4-C5 -170°	0.19
3	C1-P2-C4-C5 48°	4.57